# Computed reaction enthalpies from bond strengths (isolated molecules, 298.15 K, bond dissociation enthalpies in kcal/mol, from a machine-learned potential, ±0.4 kcal/mol)

C#CCN1CC1C#C + BrBr (bromine) -> C#CC1CN1Br + C#CCBr
Broken: N-C in C#CCN1CC1C#C 67.7, Br-Br in BrBr (bromine) 46.0
Formed: N-Br in C#CC1CN1Br 46.0, C-Br in C#CCBr 56.5
ΔH = 113.7 - 102.5 = 11.2 kcal/mol

C1CC(N2CC2)C1 + N (ammonia) -> NN1CC1 + C1CCC1 (cyclobutane)
Broken: N-C in C1CC(N2CC2)C1 81.8, N-H in N (ammonia) 107.2
Formed: N-N in NN1CC1 61.1, C-H in C1CCC1 (cyclobutane) 99.8
ΔH = 189.0 - 160.9 = 28.1 kcal/mol

C1CC1N1CC1 + S (hydrogen sulfide) -> SN1CC1 + C1CC1 (cyclopropane)
Broken: N-C in C1CC1N1CC1 88.2, S-H in S (hydrogen sulfide) 90.9
Formed: N-S in SN1CC1 57.2, C-H in C1CC1 (cyclopropane) 108.7
ΔH = 179.1 - 165.9 = 13.2 kcal/mol

C1OC1N1CC1 + Cl (hydrogen chloride) -> ClC1CO1 (chlorooxirane) + C1CN1
Broken: C-N in C1OC1N1CC1 87.0, Cl-H in Cl (hydrogen chloride) 103.0
Formed: C-Cl in ClC1CO1 (chlorooxirane) 89.2, N-H in C1CN1 93.6
ΔH = 190.0 - 182.8 = 7.2 kcal/mol